Isomers of C15H14N6O2, computed (gas phase, 298.15 K, ±1 kcal/mol)

isomer: enthalpy above the lowest of these (kcal/mol)
C[C@H](CO)c1cnc2nc(/N=C/c3ccncc3O)nnc2c1: 10.8
O=C(NNc1ccccc1Nc1ccccc1)Nc1nnco1: 0.0
O=C(CCc1cnco1)[C@H]1CCc2nc3cnnnc3nc2C1: 25.8
NCc1cccc(COc2nnccc2C(=O)c2c[nH]nn2)c1: 29.3